Reaction energies (computed, gas phase, 298.15 K, ±0.04 eV)

reaction: type, reaction enthalpy (eV)
- C=CC(SC=CB(O)O)c1ccncc1 + ClCl ⇌ C=CC(SC=CB(O)O)c1ccnc(Cl)c1 + Cl: chlorination of the aromatic ring, -1.289
- C=CC(SC=CB(O)O)c1ccncc1 + Br ⇌ CC(Br)C(SC=CB(O)O)c1ccncc1: addition of hydrogen bromide to the C=C bond, -0.791
- C=CC(SC=CC#N)C(C)(C)C + C=CC=C ⇌ C=CC(SC1CC=CCC1C#N)C(C)(C)C: Diels-Alder reaction with 1,3-butadiene, -1.627
- C=CC(SC=CC#N)C(C)(C)C + O ⇌ C=CC(SC=CC(N)=O)C(C)(C)C: addition of water to the C≡N bond, -0.783
- C=CC(SC=CC(=O)O)c1ccc(OC)cc1 + Br ⇌ COc1ccc(C(CCBr)SC=CC(=O)O)cc1: addition of hydrogen bromide to the C=C bond, -0.760
- C=CC(SC=CC(=O)O)c1ccc(OC)cc1 + C ⇌ C=CC + COc1ccc(CSC=CC(=O)O)cc1: exchange of groups with methane, 0.148